## Computed effects of one substituent (isolated molecules, 298.15 K, from a machine-learned potential, ±0.02 eV)

### Bond dissociation enthalpy

substituent: molecule; product; bond dissociation enthalpy (eV)
dimethylamino: CN(C)CS(=O)(=O)NCCl; CN(C)CS(=O)(=O)N[CH]Cl + [H]; 4.173
methyl: CCS(=O)(=O)NCCl; CCS(=O)(=O)N[CH]Cl + [H]; 4.193
benzyl: O=S(=O)(CCc1ccccc1)NCCl; O=S(=O)(CCc1ccccc1)N[CH]Cl + [H]; 4.195
methoxycarbonyl: COC(=O)CS(=O)(=O)NCCl; COC(=O)CS(=O)(=O)N[CH]Cl + [H]; 4.221
chloro: O=S(=O)(CCl)NCCl; O=S(=O)(CCl)N[CH]Cl + [H]; 4.245

amino: CCCCCCCN; [CH2]CCCCC + [CH2]N; 3.545
mercapto: CCCCCCCS; [CH2]CCCCC + [CH2]S; 3.599
cyclopropyl: CCCCCCCC1CC1; [CH2]CCCCC + [CH2]C1CC1; 3.715
methoxy: CCCCCCCOC; [CH2]CCCCC + [CH2]OC; 3.723
ethyl: CCCCCCCCC; [CH2]CC + [CH2]CCCCC; 3.822

### Deprotonation enthalpy

substituent: molecule; product; deprotonation enthalpy (eV)
nitro: NC(=O)COC[N+](=O)[O-]; NC(=O)CO[CH-][N+](=O)[O-]; 14.782
formyl: NC(=O)COCC=O; NC(=O)CO[CH-]C=O; 14.883
carboxy: NC(=O)COCC(=O)O; NC(=O)CO[CH-]C(=O)O; 15.263
methoxycarbonyl: COC(=O)COCC(N)=O; COC(=O)[CH-]OCC(N)=O; 15.407
methylsulfonyl: CS(=O)(=O)COCC(N)=O; CS(=O)(=O)[CH-]OCC(N)=O; 15.659